Calculated geometry and vibrations (isolated molecules, Å, at the energy minimum)

O=S(=O)(N[C@H]1CCC[C@@H]2COCN[C@@H]21)c1ncns1, C10H16N4O3S2

Vibrational wavenumbers, cm⁻¹: 16, 32, 54, 83, 93, 144, 159, 172, 189, 220, 231, 290, 321, 324, 334, 358, 378, 408, 426, 464, 497, 508, 521, 547, 584, 587, 620, 656, 668, 695, 706, 786, 787, 827, 860, 872, 885, 892, 913, 927, 937, 974, 985, 1015, 1031, 1053, 1066, 1100, 1106, 1114, 1121, 1150, 1171, 1183, 1195, 1210, 1211, 1227, 1269, 1282, 1298, 1305, 1313, 1329, 1342, 1359, 1369, 1370, 1379, 1385, 1390, 1394, 1411, 1416, 1424, 1468, 1485, 1499, 1501, 1505, 1508, 1513, 1517, 2974, 3005, 3016, 3018, 3034, 3037, 3044, 3080, 3086, 3098, 3098, 3104, 3138, 3235, 3526, 3590
Zero-point energy: 177.3 kcal/mol
Entropy at 298.15 K (vibrations below 60 cm^-1 counted as 60): 542.5 J/(mol K)
Rotational constants (GHz): 0.465, 0.284, 0.218

35
C10H16N4O3S2
O -2.6280 2.5318 2.0580
S -2.4684 1.2981 1.3733
O -3.5673 0.5409 0.8766
N -1.4383 1.5512 0.1680
C -1.1736 0.5698 -0.8926
C -0.6463 1.3267 -2.1093
C 0.7503 1.8945 -1.8654
C 1.7265 0.8024 -1.4372
C 1.2228 0.0373 -0.2144
C 2.1271 -1.1395 0.1368
O 2.0717 -2.1525 -0.8536
C 0.7448 -2.6335 -0.9967
N -0.2026 -1.6251 -1.3955
C -0.1924 -0.5147 -0.4432
C -1.6520 0.2022 2.5041
N -0.4519 0.4119 2.9808
C -0.1480 -0.6345 3.7998
N -1.0204 -1.6053 3.9664
S -2.3434 -1.2511 3.0598
H -0.6991 2.1907 0.4202
H -2.1292 0.1024 -1.1241
H -1.3522 2.1157 -2.3672
H -0.6151 0.6398 -2.9581
H 1.1066 2.3877 -2.7698
H 0.7109 2.6737 -1.0973
H 1.8782 0.1026 -2.2625
H 2.7045 1.2332 -1.2159
H 1.2023 0.7086 0.6516
H 3.1689 -0.8302 0.2051
H 1.8239 -1.5595 1.1057
H 0.4093 -3.0524 -0.0410
H 0.7862 -3.4173 -1.7469
H 0.0431 -1.3001 -2.3222
H -0.5525 -0.9376 0.4997
H 0.8037 -0.6677 4.3072

CON1CC[C@H]([N+](=O)[O-])C1, C5H10N2O3

Vibrational wavenumbers, cm⁻¹: 34, 41, 59, 142, 205, 239, 311, 363, 406, 427, 486, 627, 685, 734, 767, 816, 860, 877, 943, 963, 977, 1022, 1058, 1080, 1104, 1154, 1188, 1215, 1237, 1248, 1269, 1317, 1322, 1340, 1352, 1373, 1412, 1466, 1473, 1477, 1489, 1494, 1518, 1610, 3024, 3078, 3083, 3095, 3097, 3140, 3148, 3155, 3159, 3171
Zero-point energy: 103.4 kcal/mol
Entropy at 298.15 K (vibrations below 60 cm^-1 counted as 60): 411.0 J/(mol K)
Rotational constants (GHz): 3.217, 0.795, 0.733

20
C5H10N2O3
C -2.0410 -0.9602 1.8566
O -1.4167 -0.6972 0.6147
N 0.0102 -0.6306 0.8459
C 0.6022 -1.2947 -0.3179
C 0.3159 -0.3694 -1.5051
C 0.3372 1.0293 -0.8801
N 1.5728 1.7835 -1.2602
O 1.4474 2.9600 -1.5616
O 2.6354 1.1805 -1.2091
C 0.3690 0.7726 0.6485
H -1.8437 -0.1616 2.5742
H -3.1074 -1.0074 1.6497
H -1.6961 -1.9070 2.2707
H 0.1862 -2.2918 -0.4196
H 1.6736 -1.3607 -0.1326
H 1.0432 -0.4673 -2.3062
H -0.6788 -0.5596 -1.8992
H -0.4850 1.6616 -1.1904
H -0.3091 1.4131 1.2027
H 1.3848 0.9068 1.0190

C=C[C@H]1CCCC[C@H]1NC(=O)N[C@H]1CC[C@@H](C#N)C[C@@H]2CCN[C@@H]21, C19H30N4O

Vibrational wavenumbers, cm⁻¹: 18, 25, 37, 52, 63, 68, 90, 101, 114, 119, 133, 180, 186, 193, 217, 239, 264, 270, 271, 295, 301, 336, 337, 354, 358, 367, 395, 413, 430, 459, 484, 542, 550, 580, 600, 624, 647, 670, 682, 704, 711, 743, 771, 791, 796, 813, 814, 826, 849, 867, 871, 890, 896, 913, 928, 945, 951, 964, 981, 991, 1002, 1012, 1024, 1027, 1046, 1054, 1056, 1066, 1080, 1088, 1096, 1109, 1128, 1142, 1144, 1158, 1185, 1191, 1204, 1221, 1231, 1238, 1241, 1250, 1253, 1265, 1273, 1283, 1288, 1292, 1317, 1322, 1326, 1330, 1342, 1345, 1352, 1357, 1359, 1363, 1372, 1372, 1380, 1387, 1390, 1391, 1404, 1408, 1412, 1420, 1467, 1468, 1484, 1489, 1495, 1496, 1497, 1500, 1507, 1510, 1521, 1532, 1566, 1686, 1739, 2276, 3012, 3019, 3022, 3024, 3032, 3032, 3042, 3044, 3047, 3050, 3054, 3059, 3061, 3062, 3075, 3076, 3078, 3080, 3082, 3089, 3094, 3100, 3106, 3120, 3138, 3154, 3234, 3513, 3572, 3620
Zero-point energy: 301.6 kcal/mol
Entropy at 298.15 K (vibrations below 60 cm^-1 counted as 60): 663.6 J/(mol K)
Rotational constants (GHz): 0.527, 0.125, 0.120

54
C19H30N4O
C 0.2766 -0.8858 -4.2910
C -0.8236 -0.2164 -3.9458
C -0.8543 1.2618 -3.6840
C -1.9425 1.9701 -4.5032
C -3.3534 1.6246 -4.0340
C -3.5235 1.9263 -2.5491
C -2.4655 1.2065 -1.7195
C -1.0607 1.5760 -2.1937
N -0.0216 0.9314 -1.4139
C 0.2334 1.3567 -0.1399
O -0.2538 2.3711 0.3399
N 1.1166 0.5698 0.5604
C 1.2151 0.7099 2.0038
C -0.1217 0.4778 2.7228
C -1.0026 -0.6387 2.1702
C -0.3420 -2.0309 1.9972
C -0.0147 -2.2818 0.5883
N 0.2560 -2.4387 -0.5265
C 0.8884 -2.2923 2.8848
C 2.2192 -1.7122 2.4001
C 3.3664 -2.1724 3.3249
C 3.6842 -0.9441 4.2173
N 2.7158 0.1047 3.8793
C 2.3567 -0.1746 2.4900
H 1.2239 -0.3763 -4.4165
H 0.2595 -1.9536 -4.4542
H -1.7504 -0.7674 -3.8281
H 0.1212 1.6646 -3.9679
H -1.8181 1.7236 -5.5588
H -1.7952 3.0495 -4.4061
H -4.0815 2.1861 -4.6213
H -3.5585 0.5664 -4.2150
H -4.5227 1.6452 -2.2137
H -3.4269 3.0041 -2.3877
H -2.5518 1.4750 -0.6660
H -2.5994 0.1229 -1.7966
H -0.9330 2.6515 -2.0556
H 0.1997 -0.0234 -1.6552
H 1.3350 -0.3282 0.1637
H 1.5150 1.7369 2.2111
H -0.6980 1.3991 2.6541
H 0.0654 0.3147 3.7865
H -1.4263 -0.3264 1.2151
H -1.8457 -0.7601 2.8510
H -1.0923 -2.7817 2.2520
H 0.6582 -1.9359 3.8923
H 1.0183 -3.3727 2.9670
H 2.3933 -2.0623 1.3803
H 4.2406 -2.4620 2.7443
H 3.0688 -3.0389 3.9151
H 4.6852 -0.5719 3.9998
H 3.6401 -1.1671 5.2810
H 1.8958 -0.0070 4.4630
H 3.2310 0.0966 1.8879

C=C[C@H]1CCCC[C@@H]1NC(=O)N[C@H]1CC[C@@H](C#N)C[C@H]2CCN[C@H]21, C19H30N4O

Vibrational wavenumbers, cm⁻¹: 19, 28, 39, 42, 72, 78, 95, 102, 119, 123, 151, 162, 182, 220, 236, 245, 261, 284, 300, 312, 318, 330, 343, 359, 369, 416, 430, 446, 450, 483, 510, 543, 556, 568, 579, 601, 610, 624, 638, 664, 687, 766, 775, 796, 799, 821, 846, 861, 870, 875, 902, 911, 921, 942, 944, 950, 953, 967, 978, 997, 1014, 1031, 1034, 1044, 1051, 1064, 1074, 1079, 1088, 1095, 1107, 1115, 1124, 1131, 1155, 1161, 1177, 1190, 1197, 1210, 1219, 1232, 1237, 1244, 1251, 1268, 1272, 1286, 1297, 1308, 1316, 1323, 1330, 1334, 1337, 1344, 1347, 1358, 1364, 1370, 1376, 1377, 1386, 1390, 1392, 1396, 1398, 1405, 1410, 1418, 1448, 1459, 1485, 1488, 1489, 1493, 1493, 1496, 1498, 1501, 1508, 1527, 1544, 1689, 1759, 2285, 2949, 2971, 2976, 2998, 3007, 3017, 3023, 3025, 3025, 3042, 3046, 3050, 3054, 3067, 3074, 3076, 3077, 3081, 3088, 3090, 3098, 3112, 3113, 3117, 3137, 3150, 3240, 3517, 3541, 3592
Zero-point energy: 301.8 kcal/mol
Entropy at 298.15 K (vibrations below 60 cm^-1 counted as 60): 655.4 J/(mol K)
Rotational constants (GHz): 0.388, 0.143, 0.120

54
C19H30N4O
C 0.8876 3.6713 -0.5048
C 0.3114 2.5694 -0.9838
C 0.2226 2.1624 -2.4289
C 0.8529 3.1650 -3.3912
C 0.6959 2.7314 -4.8437
C 1.2886 1.3459 -5.0657
C 0.6656 0.3321 -4.1147
C 0.8232 0.7622 -2.6618
N 0.2260 -0.2267 -1.7756
C 0.8903 -0.6023 -0.6309
O 2.0882 -0.4555 -0.4688
N 0.0630 -1.1513 0.3351
C 0.7059 -1.7828 1.4813
C 1.4411 -0.7614 2.3781
C 0.8445 -0.4934 3.7550
C -0.4873 0.2674 3.7380
C -0.2743 1.6514 3.2982
N -0.0993 2.7299 2.9174
C -1.5516 -0.3908 2.8455
C -1.5338 -1.9111 2.9210
C -2.7842 -2.5294 2.2794
C -2.2970 -3.8829 1.7976
N -0.9922 -3.5296 1.2486
C -0.3388 -2.6328 2.2144
H 1.3661 4.3974 -1.1475
H 0.8860 3.8654 0.5584
H -0.1476 1.8923 -0.2700
H -0.8461 2.0834 -2.6824
H 1.9169 3.2603 -3.1538
H 0.4048 4.1481 -3.2383
H 1.1710 3.4579 -5.5044
H -0.3672 2.7147 -5.1029
H 1.1469 1.0284 -6.0995
H 2.3676 1.3848 -4.8901
H 1.1158 -0.6530 -4.2398
H -0.4021 0.2293 -4.3384
H 1.8825 0.7896 -2.4013
H -0.7761 -0.1709 -1.6856
H -0.6812 -1.7353 -0.0277
H 1.4628 -2.4818 1.1084
H 1.5333 0.1757 1.8305
H 2.4624 -1.1133 2.5190
H 1.5623 0.0845 4.3382
H 0.6892 -1.4267 4.2989
H -0.8610 0.3147 4.7633
H -2.5355 -0.0287 3.1496
H -1.3987 -0.0818 1.8134
H -1.5140 -2.2047 3.9743
H -3.0947 -1.9300 1.4212
H -3.6191 -2.5898 2.9750
H -2.2300 -4.5832 2.6409
H -2.9302 -4.3250 1.0308
H -0.4195 -4.3373 1.0440
H 0.2071 -3.2032 2.9758

C=C[C@H]1CCCC[C@@H]1NC(=O)N[C@H]1CC[C@@H](C#N)C[C@@H]2CCN[C@H]21, C19H30N4O

Vibrational wavenumbers, cm⁻¹: 16, 34, 50, 56, 70, 79, 85, 92, 104, 118, 141, 168, 188, 197, 203, 231, 249, 260, 289, 292, 319, 327, 327, 356, 359, 380, 393, 413, 427, 450, 498, 511, 544, 569, 575, 582, 626, 659, 672, 680, 691, 719, 754, 774, 786, 802, 808, 851, 861, 873, 886, 900, 915, 923, 938, 944, 955, 968, 969, 989, 1008, 1035, 1041, 1045, 1049, 1056, 1076, 1078, 1089, 1097, 1104, 1120, 1121, 1143, 1160, 1167, 1173, 1192, 1200, 1219, 1234, 1239, 1247, 1260, 1266, 1273, 1280, 1286, 1302, 1313, 1319, 1328, 1331, 1336, 1348, 1351, 1351, 1357, 1363, 1374, 1379, 1380, 1387, 1393, 1396, 1399, 1403, 1410, 1419, 1428, 1456, 1469, 1474, 1485, 1490, 1494, 1494, 1499, 1500, 1502, 1511, 1524, 1562, 1683, 1742, 2278, 2988, 2989, 3005, 3016, 3018, 3030, 3030, 3031, 3038, 3041, 3050, 3050, 3057, 3061, 3074, 3078, 3078, 3080, 3080, 3086, 3087, 3091, 3102, 3110, 3137, 3150, 3233, 3510, 3612, 3616
Zero-point energy: 301.5 kcal/mol
Entropy at 298.15 K (vibrations below 60 cm^-1 counted as 60): 663.9 J/(mol K)
Rotational constants (GHz): 0.350, 0.184, 0.178

54
C19H30N4O
C -0.8297 2.5412 0.6370
C 0.2900 2.4756 -0.0863
C 1.6786 2.2907 0.4553
C 1.7767 2.4528 1.9698
C 3.2194 2.3296 2.4450
C 3.8078 0.9865 2.0327
C 3.6972 0.7835 0.5267
C 2.2565 0.9210 0.0452
N 2.2052 0.6950 -1.3935
C 1.3627 -0.1817 -2.0382
O 1.6323 -0.6452 -3.1367
N 0.2026 -0.4851 -1.3791
C -0.7868 -1.3475 -1.9974
C -0.5384 -2.8305 -1.6920
C -0.1278 -3.1896 -0.2650
C -1.0480 -2.7632 0.9180
C -0.3796 -1.7360 1.7277
N 0.1499 -0.9128 2.3457
C -2.4724 -2.2817 0.5799
C -2.5191 -0.9281 -0.1089
C -3.8848 -0.2426 -0.1204
C -3.7943 0.7368 -1.3181
N -2.5829 0.3815 -2.0850
C -2.1943 -0.9410 -1.6034
H -0.8235 2.4724 1.7159
H -1.7903 2.6791 0.1588
H 0.2209 2.5482 -1.1671
H 2.3144 3.0484 -0.0212
H 1.1748 1.6781 2.4531
H 1.3598 3.4187 2.2603
H 3.8158 3.1375 2.0100
H 3.2678 2.4463 3.5283
H 3.2628 0.1866 2.5411
H 4.8514 0.9128 2.3409
H 4.3103 1.5298 0.0087
H 4.0729 -0.2006 0.2411
H 1.6639 0.1485 0.5429
H 3.0769 0.7814 -1.8901
H -0.0454 0.0420 -0.5594
H -0.6922 -1.2136 -3.0751
H 0.2730 -3.1703 -2.3370
H -1.4260 -3.3949 -1.9877
H 0.8693 -2.7897 -0.0836
H -0.0303 -4.2746 -0.2255
H -1.1492 -3.6264 1.5782
H -3.0323 -2.2333 1.5161
H -2.9598 -3.0374 -0.0414
H -1.8196 -0.2498 0.3929
H -4.6668 -0.9850 -0.2939
H -4.1073 0.2595 0.8199
H -4.6708 0.6418 -1.9579
H -3.7385 1.7753 -0.9954
H -1.8385 1.0298 -1.8560
H -2.8646 -1.6703 -2.0757

CC(=O)N[C@H]1C[C@H]2CCCC[C@@H]2[C@H](NC(=O)n2cncn2)C1, C15H23N5O2

Vibrational wavenumbers, cm⁻¹: 10, 22, 35, 43, 44, 59, 69, 77, 85, 120, 160, 177, 184, 235, 249, 255, 281, 289, 342, 351, 368, 382, 432, 442, 476, 482, 509, 526, 561, 588, 597, 624, 639, 647, 684, 714, 749, 769, 830, 855, 875, 878, 896, 900, 901, 919, 932, 944, 966, 974, 1000, 1012, 1020, 1028, 1054, 1060, 1060, 1078, 1102, 1115, 1130, 1140, 1148, 1157, 1175, 1178, 1203, 1210, 1234, 1236, 1258, 1274, 1282, 1290, 1293, 1307, 1312, 1318, 1335, 1338, 1352, 1359, 1372, 1374, 1379, 1390, 1392, 1403, 1404, 1410, 1416, 1424, 1439, 1480, 1483, 1492, 1494, 1497, 1500, 1506, 1516, 1544, 1551, 1567, 1742, 1800, 2984, 3003, 3010, 3019, 3025, 3031, 3037, 3039, 3055, 3057, 3073, 3079, 3081, 3085, 3088, 3091, 3093, 3140, 3151, 3274, 3290, 3597, 3650
Zero-point energy: 242.6 kcal/mol
Entropy at 298.15 K (vibrations below 60 cm^-1 counted as 60): 632.7 J/(mol K)
Rotational constants (GHz): 0.290, 0.208, 0.146

45
C15H23N5O2
C 2.3375 -1.6083 -4.6569
C 1.3611 -1.3311 -3.5410
O 0.1718 -1.5802 -3.6445
N 1.8864 -0.7879 -2.4117
C 1.0558 -0.4900 -1.2604
C 0.7628 -1.7366 -0.4341
C -0.1038 -1.4381 0.7868
C -0.3039 -2.7166 1.6192
C -0.5965 -2.4407 3.1004
C -1.3051 -1.1043 3.2605
C -0.3641 0.0329 2.8575
C 0.5106 -0.3228 1.6389
C 0.8461 0.9175 0.8034
N -0.3745 1.5769 0.3585
C -0.4274 2.9044 0.2014
O 0.4508 3.7102 0.4124
N -1.7024 3.3480 -0.2651
C -2.0838 4.6189 -0.5155
N -3.3272 4.6440 -0.9392
C -3.6728 3.3242 -0.9322
N -2.7283 2.4987 -0.5326
C 1.7230 0.5702 -0.3988
H 3.3319 -1.2098 -4.4668
H 2.4054 -2.6849 -4.7992
H 1.9427 -1.1759 -5.5723
H 2.8751 -0.6219 -2.3608
H 0.1141 -0.1039 -1.6568
H 0.2827 -2.4836 -1.0679
H 1.7161 -2.1561 -0.0930
H -1.0881 -1.1041 0.4348
H -1.1198 -3.2921 1.1792
H 0.5916 -3.3358 1.5321
H -1.1870 -3.2537 3.5220
H 0.3380 -2.4084 3.6664
H -2.1998 -1.0937 2.6327
H -1.6425 -0.9577 4.2863
H 0.2900 0.2758 3.6973
H -0.9444 0.9319 2.6462
H 1.4740 -0.7041 1.9969
H 1.3671 1.6446 1.4269
H -1.1979 1.0558 0.1004
H -1.4220 5.4531 -0.3698
H -4.6430 2.9678 -1.2296
H 2.6839 0.1932 -0.0334
H 1.9161 1.4742 -0.9786